**Deprotonation enthalpies, computed (gas phase, 298.15 K, machine-learned potential, ±0.5 kcal/mol)**

COCCC(=O)OCc1ccc(N)cc1:

| ion formed | atom | deprotonation enthalpy (kcal/mol) |
| --- | --- | --- |
| COCCC(=O)OCc1ccc([NH-])cc1 | N | 360.0 |
| COC[CH-]C(=O)OCc1ccc(N)cc1 | C | 361.5 |

CC(C)(C)c1ccncc1S:

| ion formed | atom | deprotonation enthalpy (kcal/mol) |
| --- | --- | --- |
| CC(C)(C)c1ccncc1[S-] | S | 332.7 |

Sc1ncco1:

| ion formed | atom | deprotonation enthalpy (kcal/mol) |
| --- | --- | --- |
| [S-]c1ncco1 | S | 331.3 |

CC(CCC(N)=O)P(C)(C)=O:

| ion formed | atom | deprotonation enthalpy (kcal/mol) |
| --- | --- | --- |
| CC(CCC([NH-])=O)P(C)(C)=O | N | 355.8 |
| CC(C[CH-]C(N)=O)P(C)(C)=O | C | 368.8 |

CC(C)c1cccc(NC(=O)CC=O)c1:

| ion formed | atom | deprotonation enthalpy (kcal/mol) |
| --- | --- | --- |
| CC(C)c1cccc(NC(=O)[CH-]C=O)c1 | C | 329.6 |
| CC(C)c1cccc([N-]C(=O)CC=O)c1 | N | 341.3 |

COc1c[nH]c2cc(Cl)ccc12:

| ion formed | atom | deprotonation enthalpy (kcal/mol) |
| --- | --- | --- |
| COc1c[n-]c2cc(Cl)ccc12 | N | 344.5 |

CC(=O)NCc1scnc1C=O:

| ion formed | atom | deprotonation enthalpy (kcal/mol) |
| --- | --- | --- |
| CC(=O)[N-]Cc1scnc1C=O | N | 349.5 |
| [CH2-]C(=O)NCc1scnc1C=O | C | 366.3 |

O=C(COP(=O)(O)O)OCC1CC1:

| ion formed | atom | deprotonation enthalpy (kcal/mol) |
| --- | --- | --- |
| O=C(COP(=O)([O-])O)OCC1CC1 | O | 330.0 |